Calculated bond dissociation enthalpies of Fc1ccc(C2C=C2)cc1 (gas phase, 298.15 K, machine-learned potential, ±2 kJ/mol):

bond: radicals formed | bond dissociation enthalpy (kJ/mol)
C-F: fluorine atom, [F] + [c]1ccc(C2C=C2)cc1 | 530
C-C: Fc1cc[c]cc1 + [CH]1C=C1 | 434
C-H: Fc1[c]cc(C2C=C2)cc1 + hydrogen atom, [H] | 480
C-H: Fc1c[c]c(C2C=C2)cc1 + hydrogen atom, [H] | 472
C-H: Fc1ccc([C]2C=C2)cc1 + hydrogen atom, [H] | 382
C-H: Fc1ccc(C2[C]=C2)cc1 + hydrogen atom, [H] | 433